Computed bond lengths and angles (gas phase, atoms numbered as in the SMILES, hydrogens last)

**C#CC[C@@H](O)C(=O)COc1ccccc1**

bond     length (Å)
C1#C2    1.205
C2-C3    1.460
C3-C4    1.538
C4-O5    1.397
C4-C6    1.519
C6=O7    1.210
C6-C8    1.517
C8-O9    1.411
O9-C10   1.370
C10:C11  1.394
C11:C12  1.385
C12:C13  1.394
C13:C14  1.386
C14:C15  1.396
C15:C10  1.391
C1-H16   1.062
C3-H17   1.090
C3-H18   1.089
C4-H19   1.094
O5-H20   0.967
C8-H21   1.091
C8-H22   1.090
C11-H23  1.081
C12-H24  1.081
C13-H25  1.080
C14-H26  1.081
C15-H27  1.080

angle        value (degrees)
C1-C2-C3     176.9
C2-C3-C4     112.3
C3-C4-O5     111.1
C3-C4-C6     110.6
O5-C4-C6     109.8
C4-C6-O7     120.3
C4-C6-C8     118.9
O7-C6-C8     120.7
C6-C8-O9     113.7
C8-O9-C10    117.0
O9-C10-C11   115.3
O9-C10-C15   124.3
C11-C10-C15  120.4
C10-C11-C12  119.8

**C[S@@](=O)C[C@H](F)CC#N**

bond    length (Å)
C1-S2   1.792
S2=O3   1.485
S2-C4   1.810
C4-C5   1.518
C5-F6   1.387
C5-C7   1.521
C7-C8   1.462
C8#N9   1.156
C1-H10  1.089
C1-H11  1.087
C1-H12  1.088
C4-H13  1.090
C4-H14  1.091
C5-H15  1.092
C7-H16  1.090
C7-H17  1.088

angle     value (degrees)
C1-S2-O3  107.0
C1-S2-C4  95.8
O3-S2-C4  107.0
S2-C4-C5  110.0
C4-C5-F6  107.9
C4-C5-C7  114.0
F6-C5-C7  108.6
C5-C7-C8  111.6
C7-C8-N9  178.0

**COCCC(=S)OCCO**

bond     length (Å)
C1-O2    1.415
O2-C3    1.415
C3-C4    1.520
C4-C5    1.504
C5=S6    1.633
C5-O7    1.327
O7-C8    1.440
C8-C9    1.515
C9-O10   1.411
C1-H11   1.093
C1-H12   1.086
C1-H13   1.093
C3-H14   1.095
C3-H15   1.095
C4-H16   1.089
C4-H17   1.087
C8-H18   1.089
C8-H19   1.086
C9-H20   1.092
C9-H21   1.089
O10-H22  0.966

angle      value (degrees)
C1-O2-C3   111.5
O2-C3-C4   108.9
C3-C4-C5   109.3
C4-C5-S6   123.6
C4-C5-O7   109.5
S6-C5-O7   126.8
C5-O7-C8   119.8
O7-C8-C9   108.6
C8-C9-O10  111.5

**NC(=O)CC#C[C@@H]1CO1**

bond    length (Å)
N1-C2   1.350
C2=O3   1.214
C2-C4   1.530
C4-C5   1.458
C5#C6   1.207
C6-C7   1.442
C7-C8   1.466
C8-O9   1.426
O9-C7   1.434
N1-H10  1.003
N1-H11  1.003
C4-H12  1.089
C4-H13  1.089
C7-H14  1.082
C8-H15  1.082
C8-H16  1.082

angle     value (degrees)
N1-C2-O3  123.8
N1-C2-C4  116.3
O3-C2-C4  119.9
C2-C4-C5  115.4
C4-C5-C6  176.2
C5-C6-C7  179.1
C6-C7-C8  120.8
C6-C7-O9  115.8
C8-C7-O9  58.9
C7-C8-O9  59.4
C8-O9-C7  61.7

**NC(=O)c1cccc(CO)c1C(=O)O**

bond     length (Å)
N1-C2    1.362
C2=O3    1.215
C2-C4    1.498
C4:C5    1.392
C5:C6    1.390
C6:C7    1.387
C7:C8    1.394
C8-C9    1.511
C9-O10   1.412
C8:C11   1.399
C11-C12  1.492
C12=O13  1.207
C12-O14  1.340
C11:C4   1.400
N1-H15   1.004
N1-H16   1.002
C5-H17   1.081
C6-H18   1.080
C7-H19   1.082
C9-H20   1.088
C9-H21   1.094
O10-H22  0.965
O14-H23  0.966

angle       value (degrees)
N1-C2-O3    122.9
N1-C2-C4    115.3
O3-C2-C4    121.7
C2-C4-C5    120.2
C2-C4-C11   119.9
C5-C4-C11   119.6
C4-C5-C6    120.2
C5-C6-C7    119.8
C6-C7-C8    121.1
C7-C8-C9    119.6
C7-C8-C11   118.6
C9-C8-C11   121.7
C8-C9-O10   112.2
C8-C11-C12  118.6

**O=C[C@@H]1COC(=O)[C@@H]1Cl**

bond    length (Å)
O1=C2   1.205
C2-C3   1.507
C3-C4   1.525
C4-O5   1.439
O5-C6   1.350
C6=O7   1.192
C6-C8   1.527
C8-Cl9  1.787
C8-C3   1.519
C2-H10  1.102
C3-H11  1.095
C4-H12  1.088
C4-H13  1.084
C8-H14  1.083

angle      value (degrees)
O1-C2-C3   122.7
C2-C3-C4   114.4
C2-C3-C8   115.7
C4-C3-C8   101.9
C3-C4-O5   104.8
C4-O5-C6   111.0
O5-C6-O7   123.9
O5-C6-C8   108.9
O7-C6-C8   127.2
C6-C8-Cl9  107.6
C6-C8-C3   102.4
Cl9-C8-C3  111.2